## Computed conformers of O=C(O)/C=C/C=C/C=C/C1CCC1 (isolated molecules, atoms numbered as in the SMILES, hydrogens last, from a machine-learned potential, ±0.4 kJ/mol)

conformer	shape	relative energy (kJ/mol)
1	O1-C2-O3-H14 0°; O1-C2-C4-C5 0°; C4-C5-C6-C7 -180°; C6-C7-C8-C9 179°; C8-C9-C10-C11 -129°	0.00
2	O1-C2-O3-H14 0°; O1-C2-C4-C5 -179°; C4-C5-C6-C7 180°; C6-C7-C8-C9 180°; C8-C9-C10-C11 129°	1.47
3	O1-C2-O3-H14 0°; O1-C2-C4-C5 -180°; C4-C5-C6-C7 180°; C6-C7-C8-C9 -180°; C8-C9-C10-C11 -131°	5.73
4	O1-C2-O3-H14 0°; O1-C2-C4-C5 0°; C4-C5-C6-C7 -180°; C6-C7-C8-C9 26°; C8-C9-C10-C11 -129°	13.27
5	O1-C2-O3-H14 0°; O1-C2-C4-C5 0°; C4-C5-C6-C7 180°; C6-C7-C8-C9 180°; C8-C9-C10-C11 -49°	14.97